# Enthalpies of homolysis (computed, isolated molecules, 298.15 K, ±2 kJ/mol)

## COC(=S)CP(C)C

bond: radicals formed | enthalpy of homolysis (kJ/mol)
C-O: methyl radical ([CH3]) + CP(C)CC([O])=S | 263.6
C-P: [CH2]C(=S)OC + C[P]C | 270.0
C-P: COC(=S)C[P]C + methyl radical ([CH3]) | 313.7
C-C: CO[C]=S + [CH2]P(C)C | 362.8
C-H: COC(=S)[CH]P(C)C + hydrogen atom ([H]) | 364.3
C-O: methoxy radical (C[O]) + CP(C)C[C]=S | 397.1
C-H: [CH2]P(C)CC(=S)OC + hydrogen atom ([H]) | 409.6
C-H: [CH2]OC(=S)CP(C)C + hydrogen atom ([H]) | 415.2

## COC(=S)C[SiH3]

C-O: methyl radical ([CH3]) + [O]C(=S)C[SiH3] | 263.5
C-Si: [CH2]C(=S)OC + [SiH3] | 324.4
C-C: CO[C]=S + [CH2][SiH3] | 373.0
C-H: COC(=S)[CH][SiH3] + hydrogen atom ([H]) | 375.6
Si-H: COC(=S)C[SiH2] + hydrogen atom ([H]) | 385.9
C-O: methoxy radical (C[O]) + [SiH3]C[C]=S | 395.6
C-H: [CH2]OC(=S)C[SiH3] + hydrogen atom ([H]) | 416.4

## COC(=S)Cc1ccc(C(F)(F)F)cc1

C-O: methyl radical ([CH3]) + [O]C(=S)Cc1ccc(C(F)(F)F)cc1 | 266.5
C-C: CO[C]=S + [CH2]c1ccc(C(F)(F)F)cc1 | 324.0
C-H: COC(=S)[CH]c1ccc(C(F)(F)F)cc1 + hydrogen atom ([H]) | 349.5
C-C: [CH2]C(=S)OC + FC(F)(F)c1cc[c]cc1 | 387.4
C-O: methoxy radical (C[O]) + FC(F)(F)c1ccc(C[C]=S)cc1 | 405.5
C-H: [CH2]OC(=S)Cc1ccc(C(F)(F)F)cc1 + hydrogen atom ([H]) | 416.9
C-C: COC(=S)Cc1cc[c]cc1 + F[C](F)F | 463.5
C-H: COC(=S)Cc1[c]cc(C(F)(F)F)cc1 + hydrogen atom ([H]) | 475.4
C-H: COC(=S)Cc1c[c]c(C(F)(F)F)cc1 + hydrogen atom ([H]) | 477.2
C-F: COC(=S)Cc1ccc([C](F)F)cc1 + fluorine atom ([F]) | 498.8

## COC(=S)Cc1ccc(N)cc1

C-O: methyl radical ([CH3]) + Nc1ccc(CC([O])=S)cc1 | 254.0
C-C: CO[C]=S + [CH2]c1ccc(N)cc1 | 321.5
C-H: COC(=S)[CH]c1ccc(N)cc1 + hydrogen atom ([H]) | 332.7
N-H: COC(=S)Cc1ccc([NH])cc1 + hydrogen atom ([H]) | 378.6
C-C: [CH2]C(=S)OC + Nc1cc[c]cc1 | 389.5
C-O: methoxy radical (C[O]) + Nc1ccc(C[C]=S)cc1 | 403.3
C-H: [CH2]OC(=S)Cc1ccc(N)cc1 + hydrogen atom ([H]) | 415.8
C-N: COC(=S)Cc1cc[c]cc1 + amino radical ([NH2]) | 436.0
C-H: COC(=S)Cc1[c]cc(N)cc1 + hydrogen atom ([H]) | 471.9
C-H: COC(=S)Cc1c[c]c(N)cc1 + hydrogen atom ([H]) | 473.5

## COC(=S)Cc1cccs1

C-O: methyl radical ([CH3]) + [O]C(=S)Cc1cccs1 | 255.4
C-C: CO[C]=S + [CH2]c1cccs1 | 310.5
C-H: COC(=S)[CH]c1cccs1 + hydrogen atom ([H]) | 319.2
C-C: [CH2]C(=S)OC + [c]1cccs1 | 403.8
C-O: methoxy radical (C[O]) + S=[C]Cc1cccs1 | 405.0
C-H: [CH2]OC(=S)Cc1cccs1 + hydrogen atom ([H]) | 416.8
C-H: COC(=S)Cc1c[c]cs1 + hydrogen atom ([H]) | 483.2
C-H: COC(=S)Cc1[c]ccs1 + hydrogen atom ([H]) | 484.5
C-H: COC(=S)Cc1cc[c]s1 + hydrogen atom ([H]) | 492.0

## COCC(=S)OCC(N)=O

C-O: COCC([O])=S + [CH2]C(N)=O | 256.4
C-O: methoxy radical (C[O]) + [CH2]C(=S)OCC(N)=O | 306.4
C-H: CO[CH]C(=S)OCC(N)=O + hydrogen atom ([H]) | 334.0
C-O: methyl radical ([CH3]) + NC(=O)COC(=S)C[O] | 351.9
C-C: [CH2]OC + NC(=O)CO[C]=S | 356.5
C-C: [CH2]OC(=S)COC + N[C]=O | 362.5
C-O: COC[C]=S + NC(=O)C[O] | 386.4
C-H: COCC(=S)O[CH]C(N)=O + hydrogen atom ([H]) | 391.5
C-H: [CH2]OCC(=S)OCC(N)=O + hydrogen atom ([H]) | 405.7
C-N: COCC(=S)OC[C]=O + amino radical ([NH2]) | 423.5
N-H: COCC(=S)OCC([NH])=O + hydrogen atom ([H]) | 478.4